Conformers, computed (gas phase, atoms numbered as in the SMILES, hydrogens last, ±0.1 kcal/mol):

CC[C@@H]1CCC=C[C@H]1S

conformer  shape                                  ΔE (kcal/mol)
1          C1-C2-C3-C4 -69°; C7-C8-S9-H23 54°     0.00
2          C1-C2-C3-C4 -59°; C7-C8-S9-H23 49°     0.17
3          C1-C2-C3-C4 62°; C7-C8-S9-H23 58°      0.63
4          C1-C2-C3-C4 -166°; C7-C8-S9-H23 -164°  0.75
5          C1-C2-C3-C4 -64°; C7-C8-S9-H23 -161°   1.01

O=[N+]([O-])[C@@H]1CCC[C@@H]2CCCCCS[C@@H]21

conformer  shape                                                                         ΔE (kcal/mol)
1          O1-N2-C4-C5 175°; N2 on C4 equatorial; C9 on C8 equatorial; S14 on C15 axial  0.00
2          O1-N2-C4-C5 176°; N2 on C4 equatorial; C9 on C8 equatorial; S14 on C15 axial  1.19
3          O1-N2-C4-C5 -1°; N2 on C4 equatorial; C9 on C8 equatorial; S14 on C15 axial   3.00

O=[N+]([O-])[C@@H]1CCC[C@@H]2CCCCCS[C@H]21

conformer  shape                                                                             ΔE (kcal/mol)
1          O1-N2-C4-C5 79°; N2 on C4 equatorial; C9 on C8 equatorial; S14 on C15 equatorial  0.00
2          O1-N2-C4-C5 85°; N2 on C4 equatorial; C9 on C8 equatorial; S14 on C15 equatorial  1.98
3          O1-N2-C4-C5 85°; N2 on C4 equatorial; C9 on C8 equatorial; S14 on C15 equatorial  4.77
4          O1-N2-C4-C5 73°                                                                   6.32

O=[N+]([O-])[C@@H]1CCC[C@H]2CCCCCS[C@@H]21

conformer  shape                                                                         ΔE (kcal/mol)
1          O1-N2-C4-C5 79°; N2 on C4 axial; C9 on C8 equatorial; S14 on C15 equatorial   0.00
2          O1-N2-C4-C5 110°; N2 on C4 axial; C9 on C8 equatorial; S14 on C15 equatorial  0.88
3          O1-N2-C4-C5 1°                                                                3.93
4          O1-N2-C4-C5 -173°                                                             5.17

O=[N+]([O-])[C@@H]1CCC[C@H]2CCCCCS[C@H]21

conformer  shape                                                                    ΔE (kcal/mol)
1          O1-N2-C4-C5 -15°; N2 on C4 axial; C9 on C8 equatorial; S14 on C15 axial  0.00
2          O1-N2-C4-C5 142°; N2 on C4 axial; C9 on C8 equatorial; S14 on C15 axial  0.07
3          O1-N2-C4-C5 84°                                                          2.79
4          O1-N2-C4-C5 78°                                                          5.73
5          O1-N2-C4-C5 69°                                                          7.10

CCC/C(O)=C/O

conformer  shape                                                                     ΔE (kcal/mol)
1          C1-C2-C3-C4 -61°; C2-C3-C4-O5 -58°; C3-C4-O5-H15 180°; C4-C6-O7-H17 142°  0.00
2          C1-C2-C3-C4 61°; C2-C3-C4-O5 60°; C3-C4-O5-H15 27°; C4-C6-O7-H17 1°       0.65